# Computed effects of one substituent (gas phase, 298.15 K, machine-learned potential, ±0.03 eV)

## Bond dissociation enthalpy

{"substituent": "trimethylsilyl", "molecule": "COC(=O)OC[Si](C)(C)C", "product": "C[O] + C[Si](C)(C)CO[C]=O", "bond_dissociation_enthalpy_ev": 4.418}
{"substituent": "methoxymethyl", "molecule": "COCCOC(=O)OC", "product": "COCCO[C]=O + C[O]", "bond_dissociation_enthalpy_ev": 4.424}
{"substituent": "2-furyl", "molecule": "COC(=O)OCc1ccco1", "product": "C[O] + O=[C]OCc1ccco1", "bond_dissociation_enthalpy_ev": 4.431}
{"substituent": "propynyl", "molecule": "CC#CCOC(=O)OC", "product": "CC#CCO[C]=O + C[O]", "bond_dissociation_enthalpy_ev": 4.431}
{"substituent": "phenyl", "molecule": "COC(=O)OCc1ccccc1", "product": "C[O] + O=[C]OCc1ccccc1", "bond_dissociation_enthalpy_ev": 4.432}
{"substituent": "isopropyl", "molecule": "COC(=O)OCC(C)C", "product": "C[O] + CC(C)CO[C]=O", "bond_dissociation_enthalpy_ev": 4.433}
{"substituent": "2-thienyl", "molecule": "COC(=O)OCc1cccs1", "product": "C[O] + O=[C]OCc1cccs1", "bond_dissociation_enthalpy_ev": 4.434}
{"substituent": "methyl", "molecule": "CCOC(=O)OC", "product": "CCO[C]=O + C[O]", "bond_dissociation_enthalpy_ev": 4.435}
{"substituent": "tert-butyl", "molecule": "COC(=O)OCC(C)(C)C", "product": "C[O] + CC(C)(C)CO[C]=O", "bond_dissociation_enthalpy_ev": 4.435}
{"substituent": "vinyl", "molecule": "C=CCOC(=O)OC", "product": "C=CCO[C]=O + C[O]", "bond_dissociation_enthalpy_ev": 4.437}
{"substituent": "silyl", "molecule": "COC(=O)OC[SiH3]", "product": "C[O] + O=[C]OC[SiH3]", "bond_dissociation_enthalpy_ev": 4.438}
{"substituent": "4-fluorophenyl", "molecule": "COC(=O)OCc1ccc(F)cc1", "product": "C[O] + O=[C]OCc1ccc(F)cc1", "bond_dissociation_enthalpy_ev": 4.442}
{"substituent": "phenoxy", "molecule": "COC(=O)OCOc1ccccc1", "product": "C[O] + O=[C]OCOc1ccccc1", "bond_dissociation_enthalpy_ev": 4.442}
{"substituent": "H", "molecule": "COC(=O)OC", "product": "C[O] + CO[C]=O", "bond_dissociation_enthalpy_ev": 4.447}
{"substituent": "allyl", "molecule": "C=CCCOC(=O)OC", "product": "C=CCCO[C]=O + C[O]", "bond_dissociation_enthalpy_ev": 4.448}
{"substituent": "ethynyl", "molecule": "C#CCOC(=O)OC", "product": "C#CCO[C]=O + C[O]", "bond_dissociation_enthalpy_ev": 4.451}
{"substituent": "2-oxopropyl", "molecule": "COC(=O)OCCC(C)=O", "product": "C[O] + CC(=O)CCO[C]=O", "bond_dissociation_enthalpy_ev": 4.454}
{"substituent": "hydroxymethyl", "molecule": "COC(=O)OCCO", "product": "C[O] + O=[C]OCCO", "bond_dissociation_enthalpy_ev": 4.454}
{"substituent": "propargyl", "molecule": "C#CCCOC(=O)OC", "product": "C#CCCO[C]=O + C[O]", "bond_dissociation_enthalpy_ev": 4.456}
{"substituent": "oxiranyl", "molecule": "COC(=O)OCC1CO1", "product": "C[O] + O=[C]OCC1CO1", "bond_dissociation_enthalpy_ev": 4.456}
{"substituent": "acetoxy", "molecule": "COC(=O)OCOC(C)=O", "product": "C[O] + CC(=O)OCO[C]=O", "bond_dissociation_enthalpy_ev": 4.457}
{"substituent": "4-(trifluoromethyl)phenyl", "molecule": "COC(=O)OCc1ccc(C(F)(F)F)cc1", "product": "C[O] + O=[C]OCc1ccc(C(F)(F)F)cc1", "bond_dissociation_enthalpy_ev": 4.457}
{"substituent": "4-pyridyl", "molecule": "COC(=O)OCc1ccncc1", "product": "C[O] + O=[C]OCc1ccncc1", "bond_dissociation_enthalpy_ev": 4.458}
{"substituent": "fluoro", "molecule": "COC(=O)OCF", "product": "C[O] + O=[C]OCF", "bond_dissociation_enthalpy_ev": 4.464}
{"substituent": "carboxymethyl", "molecule": "COC(=O)OCCC(=O)O", "product": "C[O] + O=[C]OCCC(=O)O", "bond_dissociation_enthalpy_ev": 4.467}
{"substituent": "4-nitrophenyl", "molecule": "COC(=O)OCc1ccc([N+](=O)[O-])cc1", "product": "C[O] + O=[C]OCc1ccc([N+](=O)[O-])cc1", "bond_dissociation_enthalpy_ev": 4.468}
{"substituent": "chloromethyl", "molecule": "COC(=O)OCCCl", "product": "C[O] + O=[C]OCCCl", "bond_dissociation_enthalpy_ev": 4.469}
{"substituent": "fluoromethyl", "molecule": "COC(=O)OCCF", "product": "C[O] + O=[C]OCCF", "bond_dissociation_enthalpy_ev": 4.471}
{"substituent": "mercapto", "molecule": "COC(=O)OCS", "product": "C[O] + O=[C]OCS", "bond_dissociation_enthalpy_ev": 4.478}
{"substituent": "carbamoyl", "molecule": "COC(=O)OCC(N)=O", "product": "C[O] + NC(=O)CO[C]=O", "bond_dissociation_enthalpy_ev": 4.485}
{"substituent": "bromo", "molecule": "COC(=O)OCBr", "product": "C[O] + O=[C]OCBr", "bond_dissociation_enthalpy_ev": 4.490}
{"substituent": "methylsulfonyl", "molecule": "COC(=O)OCS(C)(=O)=O", "product": "C[O] + CS(=O)(=O)CO[C]=O", "bond_dissociation_enthalpy_ev": 4.494}
{"substituent": "acetyl", "molecule": "COC(=O)OCC(C)=O", "product": "C[O] + CC(=O)CO[C]=O", "bond_dissociation_enthalpy_ev": 4.497}
{"substituent": "hydroxy", "molecule": "COC(=O)OCO", "product": "C[O] + O=[C]OCO", "bond_dissociation_enthalpy_ev": 4.499}
{"substituent": "cyanomethyl", "molecule": "COC(=O)OCCC#N", "product": "C[O] + N#CCCO[C]=O", "bond_dissociation_enthalpy_ev": 4.500}
{"substituent": "methoxycarbonyl", "molecule": "COC(=O)COC(=O)OC", "product": "COC(=O)CO[C]=O + C[O]", "bond_dissociation_enthalpy_ev": 4.501}
{"substituent": "formyl", "molecule": "COC(=O)OCC=O", "product": "C[O] + O=[C]OCC=O", "bond_dissociation_enthalpy_ev": 4.508}
{"substituent": "difluoromethyl", "molecule": "COC(=O)OCC(F)F", "product": "C[O] + O=[C]OCC(F)F", "bond_dissociation_enthalpy_ev": 4.508}
{"substituent": "carboxy", "molecule": "COC(=O)OCC(=O)O", "product": "C[O] + O=[C]OCC(=O)O", "bond_dissociation_enthalpy_ev": 4.509}
{"substituent": "cyano", "molecule": "COC(=O)OCC#N", "product": "C[O] + N#CCO[C]=O", "bond_dissociation_enthalpy_ev": 4.519}

{"substituent": "isopropyl", "molecule": "CSc1cccc2cc(C(C)C)[nH]c12", "product": "CSc1cc[c]c2cc(C(C)C)[nH]c12 + [H]", "bond_dissociation_enthalpy_ev": 4.900}
{"substituent": "aminomethyl", "molecule": "CSc1cccc2cc(CN)[nH]c12", "product": "CSc1cc[c]c2cc(CN)[nH]c12 + [H]", "bond_dissociation_enthalpy_ev": 4.900}
{"substituent": "benzyl", "molecule": "CSc1cccc2cc(Cc3ccccc3)[nH]c12", "product": "CSc1cc[c]c2cc(Cc3ccccc3)[nH]c12 + [H]", "bond_dissociation_enthalpy_ev": 4.901}
{"substituent": "tert-butyl", "molecule": "CSc1cccc2cc(C(C)(C)C)[nH]c12", "product": "CSc1cc[c]c2cc(C(C)(C)C)[nH]c12 + [H]", "bond_dissociation_enthalpy_ev": 4.901}
{"substituent": "dimethylamino", "molecule": "CSc1cccc2cc(N(C)C)[nH]c12", "product": "CSc1cc[c]c2cc(N(C)C)[nH]c12 + [H]", "bond_dissociation_enthalpy_ev": 4.902}
{"substituent": "ethyl", "molecule": "CCc1cc2cccc(SC)c2[nH]1", "product": "CCc1cc2[c]ccc(SC)c2[nH]1 + [H]", "bond_dissociation_enthalpy_ev": 4.903}
{"substituent": "methyl", "molecule": "CSc1cccc2cc(C)[nH]c12", "product": "CSc1cc[c]c2cc(C)[nH]c12 + [H]", "bond_dissociation_enthalpy_ev": 4.903}
{"substituent": "cyclopropyl", "molecule": "CSc1cccc2cc(C3CC3)[nH]c12", "product": "CSc1cc[c]c2cc(C3CC3)[nH]c12 + [H]", "bond_dissociation_enthalpy_ev": 4.903}
{"substituent": "amino", "molecule": "CSc1cccc2cc(N)[nH]c12", "product": "CSc1cc[c]c2cc(N)[nH]c12 + [H]", "bond_dissociation_enthalpy_ev": 4.904}
{"substituent": "acetamido", "molecule": "CSc1cccc2cc(NC(C)=O)[nH]c12", "product": "CSc1cc[c]c2cc(NC(C)=O)[nH]c12 + [H]", "bond_dissociation_enthalpy_ev": 4.904}
{"substituent": "H", "molecule": "CSc1cccc2cc[nH]c12", "product": "CSc1cc[c]c2cc[nH]c12 + [H]", "bond_dissociation_enthalpy_ev": 4.905}
{"substituent": "methoxy", "molecule": "COc1cc2cccc(SC)c2[nH]1", "product": "COc1cc2[c]ccc(SC)c2[nH]1 + [H]", "bond_dissociation_enthalpy_ev": 4.905}
{"substituent": "hydroxymethyl", "molecule": "CSc1cccc2cc(CO)[nH]c12", "product": "CSc1cc[c]c2cc(CO)[nH]c12 + [H]", "bond_dissociation_enthalpy_ev": 4.906}
{"substituent": "hydroxy", "molecule": "CSc1cccc2cc(O)[nH]c12", "product": "CSc1cc[c]c2cc(O)[nH]c12 + [H]", "bond_dissociation_enthalpy_ev": 4.907}
{"substituent": "phenyl", "molecule": "CSc1cccc2cc(-c3ccccc3)[nH]c12", "product": "CSc1cc[c]c2cc(-c3ccccc3)[nH]c12 + [H]", "bond_dissociation_enthalpy_ev": 4.908}
{"substituent": "vinyl", "molecule": "C=Cc1cc2cccc(SC)c2[nH]1", "product": "C=Cc1cc2[c]ccc(SC)c2[nH]1 + [H]", "bond_dissociation_enthalpy_ev": 4.910}
{"substituent": "acetoxy", "molecule": "CSc1cccc2cc(OC(C)=O)[nH]c12", "product": "CSc1cc[c]c2cc(OC(C)=O)[nH]c12 + [H]", "bond_dissociation_enthalpy_ev": 4.911}
{"substituent": "methylthio", "molecule": "CSc1cc2cccc(SC)c2[nH]1", "product": "CSc1cc2[c]ccc(SC)c2[nH]1 + [H]", "bond_dissociation_enthalpy_ev": 4.912}
{"substituent": "carbamoyl", "molecule": "CSc1cccc2cc(C(N)=O)[nH]c12", "product": "CSc1cc[c]c2cc(C(N)=O)[nH]c12 + [H]", "bond_dissociation_enthalpy_ev": 4.913}
{"substituent": "mercapto", "molecule": "CSc1cccc2cc(S)[nH]c12", "product": "CSc1cc[c]c2cc(S)[nH]c12 + [H]", "bond_dissociation_enthalpy_ev": 4.914}
{"substituent": "acetyl", "molecule": "CSc1cccc2cc(C(C)=O)[nH]c12", "product": "CSc1cc[c]c2cc(C(C)=O)[nH]c12 + [H]", "bond_dissociation_enthalpy_ev": 4.916}
{"substituent": "ethynyl", "molecule": "C#Cc1cc2cccc(SC)c2[nH]1", "product": "C#Cc1cc2[c]ccc(SC)c2[nH]1 + [H]", "bond_dissociation_enthalpy_ev": 4.916}
{"substituent": "fluoro", "molecule": "CSc1cccc2cc(F)[nH]c12", "product": "CSc1cc[c]c2cc(F)[nH]c12 + [H]", "bond_dissociation_enthalpy_ev": 4.917}
{"substituent": "methoxycarbonyl", "molecule": "COC(=O)c1cc2cccc(SC)c2[nH]1", "product": "COC(=O)c1cc2[c]ccc(SC)c2[nH]1 + [H]", "bond_dissociation_enthalpy_ev": 4.918}
{"substituent": "chloro", "molecule": "CSc1cccc2cc(Cl)[nH]c12", "product": "CSc1cc[c]c2cc(Cl)[nH]c12 + [H]", "bond_dissociation_enthalpy_ev": 4.918}
{"substituent": "bromo", "molecule": "CSc1cccc2cc(Br)[nH]c12", "product": "CSc1cc[c]c2cc(Br)[nH]c12 + [H]", "bond_dissociation_enthalpy_ev": 4.918}
{"substituent": "carboxy", "molecule": "CSc1cccc2cc(C(=O)O)[nH]c12", "product": "CSc1cc[c]c2cc(C(=O)O)[nH]c12 + [H]", "bond_dissociation_enthalpy_ev": 4.921}
{"substituent": "formyl", "molecule": "CSc1cccc2cc(C=O)[nH]c12", "product": "CSc1cc[c]c2cc(C=O)[nH]c12 + [H]", "bond_dissociation_enthalpy_ev": 4.921}
{"substituent": "trifluoromethyl", "molecule": "CSc1cccc2cc(C(F)(F)F)[nH]c12", "product": "CSc1cc[c]c2cc(C(F)(F)F)[nH]c12 + [H]", "bond_dissociation_enthalpy_ev": 4.925}
{"substituent": "methylsulfonyl", "molecule": "CSc1cccc2cc(S(C)(=O)=O)[nH]c12", "product": "CSc1cc[c]c2cc(S(C)(=O)=O)[nH]c12 + [H]", "bond_dissociation_enthalpy_ev": 4.929}
{"substituent": "cyano", "molecule": "CSc1cccc2cc(C#N)[nH]c12", "product": "CSc1cc[c]c2cc(C#N)[nH]c12 + [H]", "bond_dissociation_enthalpy_ev": 4.931}
{"substituent": "nitro", "molecule": "CSc1cccc2cc([N+](=O)[O-])[nH]c12", "product": "CSc1cc[c]c2cc([N+](=O)[O-])[nH]c12 + [H]", "bond_dissociation_enthalpy_ev": 4.938}

## Oxime formation with NO

{"substituent": "carboxy", "molecule": "O=C(O)CC(=O)C(O)Oc1ccccc1", "product": "O=C(O)CC(=NO)C(O)Oc1ccccc1 + O", "reaction_enthalpy_ev": -0.556}
{"substituent": "fluoro", "molecule": "O=C(CF)C(O)Oc1ccccc1", "product": "ON=C(CF)C(O)Oc1ccccc1 + O", "reaction_enthalpy_ev": -0.502}
{"substituent": "H", "molecule": "CC(=O)C(O)Oc1ccccc1", "product": "CC(=NO)C(O)Oc1ccccc1 + O", "reaction_enthalpy_ev": -0.472}
{"substituent": "cyanomethyl", "molecule": "N#CCCC(=O)C(O)Oc1ccccc1", "product": "N#CCCC(=NO)C(O)Oc1ccccc1 + O", "reaction_enthalpy_ev": -0.469}
{"substituent": "vinyl", "molecule": "C=CCC(=O)C(O)Oc1ccccc1", "product": "C=CCC(=NO)C(O)Oc1ccccc1 + O", "reaction_enthalpy_ev": -0.433}
{"substituent": "2-furyl", "molecule": "O=C(Cc1ccco1)C(O)Oc1ccccc1", "product": "ON=C(Cc1ccco1)C(O)Oc1ccccc1 + O", "reaction_enthalpy_ev": -0.430}
{"substituent": "hydroxy", "molecule": "O=C(CO)C(O)Oc1ccccc1", "product": "OCC(=NO)C(O)Oc1ccccc1 + O", "reaction_enthalpy_ev": -0.407}